**Electron affinities of radicals, calculated (isolated molecules, 298.15 K, from a machine-learned potential, ±3 kJ/mol)**

radical	anion	electron affinity (kJ/mol)
[NH]Cc1cccc(B(O)O)c1COC1CSC1	[NH-]Cc1cccc(B(O)O)c1COC1CSC1	162.6
CN1CCOC([S])C1	CN1CCOC([S-])C1	217.8
[CH2]S(=O)C=CC=CC=O	[CH2-]S(=O)C=CC=CC=O	229.1
[CH2]C(=O)Oc1cc(C(C)C)c(C(=O)OC)o1	[CH2-]C(=O)Oc1cc(C(C)C)c(C(=O)OC)o1	251.0
NCc1cccc(B([O])O)c1COC1CSC1	NCc1cccc(B([O-])O)c1COC1CSC1	293.6